## Computed tautomers (gas phase, 298.15 K, from a machine-learned potential, ±0.4 kcal/mol)

{"tautomer_a": "CS(=O)(=O)CC=CCC(=O)O", "tautomer_b": "CS(=O)(=O)CC=CC=C(O)O", "delta_h_a_to_b_kcal_per_mol": 19.2, "delta_g_a_to_b_kcal_per_mol": 20.3, "b_at_equilibrium": "<1"}
{"tautomer_a": "CS(=O)(=O)CC=CN", "tautomer_b": "CS(=O)(=O)CCC=N", "delta_h_a_to_b_kcal_per_mol": 1.7, "delta_g_a_to_b_kcal_per_mol": 1.0, "b_at_equilibrium": 16}
{"tautomer_a": "CS(=O)(=O)CC=CO", "tautomer_b": "CS(=O)(=O)CCC=O", "delta_h_a_to_b_kcal_per_mol": -4.3, "delta_g_a_to_b_kcal_per_mol": -5.4, "b_at_equilibrium": ">99"}
{"tautomer_a": "CS(=O)(=O)CC=CS", "tautomer_b": "CS(=O)(=O)CCC=S", "delta_h_a_to_b_kcal_per_mol": 1.6, "delta_g_a_to_b_kcal_per_mol": 2.0, "b_at_equilibrium": 3}
{"tautomer_a": "CSC=CCC=O", "tautomer_b": "CSC=CC=CO", "delta_h_a_to_b_kcal_per_mol": 3.8, "delta_g_a_to_b_kcal_per_mol": 5.3, "b_at_equilibrium": "<1"}
{"tautomer_a": "CSC=CCNC(C)=O", "tautomer_b": "CSC=CCN=C(C)O", "delta_h_a_to_b_kcal_per_mol": 11.0, "delta_g_a_to_b_kcal_per_mol": 12.7, "b_at_equilibrium": "<1"}
{"tautomer_a": "CSC=CCNC(C)=O", "tautomer_b": "C=C(O)NCC=CSC", "delta_h_a_to_b_kcal_per_mol": 24.2, "delta_g_a_to_b_kcal_per_mol": 25.1, "b_at_equilibrium": "<1"}